**Bond dissociation enthalpy by substituent, computed (gas phase, 298.15 K, ±0.6 kcal/mol)**

| substituent | molecule | product | bond dissociation enthalpy (kcal/mol) |
| --- | --- | --- | --- |
| fluoro | COC(F)NC(=O)c1ccccc1 | COC(F)NC(=O)c1c[c]ccc1 + [H] | 113.0 |
| hydroxy | COC(O)NC(=O)c1ccccc1 | COC(O)NC(=O)c1c[c]ccc1 + [H] | 113.0 |
| nitro | COC(NC(=O)c1ccccc1)[N+](=O)[O-] | COC(NC(=O)c1c[c]ccc1)[N+](=O)[O-] + [H] | 113.1 |
| isopropyl | COC(NC(=O)c1ccccc1)C(C)C | COC(NC(=O)c1c[c]ccc1)C(C)C + [H] | 112.8 |
| trifluoromethyl | COC(NC(=O)c1ccccc1)C(F)(F)F | COC(NC(=O)c1c[c]ccc1)C(F)(F)F + [H] | 113.2 |
| acetoxy | COC(NC(=O)c1ccccc1)OC(C)=O | COC(NC(=O)c1c[c]ccc1)OC(C)=O + [H] | 112.9 |
| dimethylamino | COC(NC(=O)c1ccccc1)N(C)C | COC(NC(=O)c1c[c]ccc1)N(C)C + [H] | 112.8 |
| methoxy | COC(NC(=O)c1ccccc1)OC | COC(NC(=O)c1c[c]ccc1)OC + [H] | 112.8 |

| substituent | molecule | product | bond dissociation enthalpy (kcal/mol) |
| --- | --- | --- | --- |
| methylsulfonyl | CC(CCC=O)S(C)(=O)=O | [CH2]C(CCC=O)S(C)(=O)=O + [H] | 101.1 |
| methylthio | CSC(C)CCC=O | [CH2]C(CCC=O)SC + [H] | 101.3 |
| dimethylphosphoryl | CC(CCC=O)P(C)(C)=O | [CH2]C(CCC=O)P(C)(C)=O + [H] | 100.6 |
| chloro | CC(Cl)CCC=O | [CH2]C(Cl)CCC=O + [H] | 101.8 |
| phenyl | CC(CCC=O)c1ccccc1 | [CH2]C(CCC=O)c1ccccc1 + [H] | 101.7 |
| cyclopropyl | CC(CCC=O)C1CC1 | [CH2]C(CCC=O)C1CC1 + [H] | 101.8 |
| methoxycarbonyl | COC(=O)C(C)CCC=O | [CH2]C(CCC=O)C(=O)OC + [H] | 101.6 |
| hydroxymethyl | CC(CO)CCC=O | [CH2]C(CO)CCC=O + [H] | 101.7 |

| substituent | molecule | product | bond dissociation enthalpy (kcal/mol) |
| --- | --- | --- | --- |
| isopropyl | CC(C)CCc1cccc(Cc2ccccc2)c1 | [CH2]C(C)C + [CH2]c1cccc(Cc2ccccc2)c1 | 78.2 |
| formyl | O=CCCc1cccc(Cc2ccccc2)c1 | [CH2]C=O + [CH2]c1cccc(Cc2ccccc2)c1 | 70.9 |
| aminomethyl | NCCCc1cccc(Cc2ccccc2)c1 | [CH2]CN + [CH2]c1cccc(Cc2ccccc2)c1 | 78.1 |
| methylthio | CSCCc1cccc(Cc2ccccc2)c1 | [CH2]SC + [CH2]c1cccc(Cc2ccccc2)c1 | 71.3 |
| cyano | N#CCCc1cccc(Cc2ccccc2)c1 | [CH2]C#N + [CH2]c1cccc(Cc2ccccc2)c1 | 72.2 |
| nitro | O=[N+]([O-])CCc1cccc(Cc2ccccc2)c1 | [CH2][N+](=O)[O-] + [CH2]c1cccc(Cc2ccccc2)c1 | 79.6 |
| chloro | ClCCc1cccc(Cc2ccccc2)c1 | [CH2]Cl + [CH2]c1cccc(Cc2ccccc2)c1 | 76.8 |
| methyl | CCCc1cccc(Cc2ccccc2)c1 | [CH2]C + [CH2]c1cccc(Cc2ccccc2)c1 | 77.1 |